## Calculated geometry (gas phase, Å, at the energy minimum)

21
C7H11ClFN
H 0.36 -1.47 -1.66
C 0.46 0.47 -0.97
C 1.29 1.12 0.10
C -1.87 -1.58 2.16
N 0.40 -0.97 -0.79
Cl 0.27 0.03 -3.68
C 0.97 2.28 0.68
C -1.04 -0.85 1.19
H -1.81 -2.66 2.01
H -0.91 0.21 1.33
H 2.20 0.60 0.37
H 1.15 1.85 -2.47
H 1.61 2.74 1.41
C 1.14 0.77 -2.30
H -0.55 0.91 -0.98
H 0.05 2.80 0.43
F -3.22 -1.23 2.03
H -0.59 -2.57 0.07
H 2.15 0.38 -2.31
H -1.61 -1.35 3.20
C -0.45 -1.50 0.17

Structure: C=C[C@@H](CCl)N/C=C/CF